Reaction enthalpies from bond strengths, calculated (isolated molecules, 298.15 K, bond dissociation enthalpies in kJ/mol, from a machine-learned potential, ±2 kJ/mol):

O=C(OCBr)c1cccc(Br)c1 + S (hydrogen sulfide) -> O=C(OCBr)c1cccc(S)c1 + Br (hydrogen bromide)
Broken: C-Br in O=C(OCBr)c1cccc(Br)c1 341.8, S-H in S (hydrogen sulfide) 380.5
Formed: C-S in O=C(OCBr)c1cccc(S)c1 367.6, Br-H in Br (hydrogen bromide) 364.7
ΔH = 722.3 - 732.3 = -10.0 kJ/mol